## Computed conformers (isolated molecules, atoms numbered as in the SMILES, hydrogens last, machine-learned potential, ±0.004 eV)

### CO/N=C\C=C\CO

conformer	shape	relative energy (eV)
1	C1-O2-N3-C4 180°; N3-C4-C5-C6 180°; C5-C6-C7-O8 122°; C6-C7-O8-H17 -59°	0.000
2	C1-O2-N3-C4 -179°; N3-C4-C5-C6 -179°; C5-C6-C7-O8 -4°; C6-C7-O8-H17 -63°	0.006
3	C1-O2-N3-C4 179°; N3-C4-C5-C6 180°; C5-C6-C7-O8 -129°; C6-C7-O8-H17 -174°	0.047
4	C1-O2-N3-C4 179°; N3-C4-C5-C6 180°; C5-C6-C7-O8 -119°; C6-C7-O8-H17 -68°	0.063

### CO/N=C/C=C/c1ccc(F)cc1

conformer	shape	relative energy (eV)
1	C1-O2-N3-C4 180°; N3-C4-C5-C6 -180°; C5-C6-C7-C8 -180°	0.000
2	C1-O2-N3-C4 -180°; N3-C4-C5-C6 4°; C5-C6-C7-C8 -179°	0.141

### CO/N=C\C=C/c1ccc([N+](=O)[O-])cc1

conformer	shape	relative energy (eV)
1	C1-O2-N3-C4 179°; N3-C4-C5-C6 170°; C5-C6-C7-C8 143°; C9-C10-N11-O12 179°	0.000
2	C1-O2-N3-C4 -180°; N3-C4-C5-C6 180°; C5-C6-C7-C8 -90°; C9-C10-N11-O12 0°	0.079
3	C1-O2-N3-C4 178°; N3-C4-C5-C6 -45°; C5-C6-C7-C8 -23°; C9-C10-N11-O12 180°	0.132

### CO/N=C\C=C\c1ccc([N+](=O)[O-])cc1

conformer	shape	relative energy (eV)
1	C1-O2-N3-C4 -180°; N3-C4-C5-C6 180°; C5-C6-C7-C8 1°; C9-C10-N11-O12 -1°	0.000
2	C1-O2-N3-C4 -178°; N3-C4-C5-C6 -2°; C5-C6-C7-C8 -11°; C9-C10-N11-O12 0°	0.114

### COc1ccc(/C=C/C=N)cc1

conformer	shape	relative energy (eV)
1	C1-O2-C3-C4 0°; C5-C6-C7-C8 180°; C7-C8-C9-N10 180°	0.000
2	C1-O2-C3-C4 0°; C5-C6-C7-C8 -1°; C7-C8-C9-N10 180°	0.006
3	C1-O2-C3-C4 0°; C5-C6-C7-C8 180°; C7-C8-C9-N10 -180°	0.034
4	C1-O2-C3-C4 -179°; C5-C6-C7-C8 178°; C7-C8-C9-N10 180°	0.043
5	C1-O2-C3-C4 0°; C5-C6-C7-C8 -178°; C7-C8-C9-N10 0°	0.113

### COc1ccc(/C=C/C=N\B(O)O)cc1

conformer	shape	relative energy (eV)
1	C1-O2-C3-C4 -180°; C5-C6-C7-C8 179°; C7-C8-C9-N10 -179°; C9-N10-B11-O12 113°; N10-B11-O12-H24 0°	0.000
2	C1-O2-C3-C4 -1°; C5-C6-C7-C8 -2°; C7-C8-C9-N10 180°; C9-N10-B11-O12 93°; N10-B11-O12-H24 -2°	0.031
3	C1-O2-C3-C4 -179°; C5-C6-C7-C8 -7°; C7-C8-C9-N10 -19°; C9-N10-B11-O12 -80°; N10-B11-O12-H24 -172°	0.123
4	C1-O2-C3-C4 -179°; C5-C6-C7-C8 -174°; C7-C8-C9-N10 -178°; C9-N10-B11-O12 -94°; N10-B11-O12-H24 -173°	0.184